Bond strengths, computed (isolated molecules, 298.15 K, ±0.5 kcal/mol)

CC(C)(CF)C1CC1

bond: radicals formed | bond dissociation enthalpy (kcal/mol)
C-C: methyl radical, [CH3] + C[C](CF)C1CC1 | 85.1
C-C: C[C](C)C1CC1 + [CH2]F | 87.6
C-F: [CH2]C(C)(C)C1CC1 + fluorine atom, [F] | 114.2
C-C: C[C](C)CF + [CH]1CC1 | 95.4
C-H: [CH2]C(C)(CF)C1CC1 + hydrogen atom, [H] | 102.4
C-H: CC(C)([CH]F)C1CC1 + hydrogen atom, [H] | 100.3
C-H: CC(C)(CF)[C]1CC1 + hydrogen atom, [H] | 105.5
C-H: CC(C)(CF)C1[CH]C1 + hydrogen atom, [H] | 108.4

CP(C)c1cocn1

C-P: methyl radical, [CH3] + C[P]c1cocn1 | 71.8
C-P: C[P]C + [c]1cocn1 | 94.2
C-H: [CH2]P(C)c1cocn1 + hydrogen atom, [H] | 99.0
C-H: CP(C)c1[c]ocn1 + hydrogen atom, [H] | 121.7
C-H: CP(C)c1co[c]n1 + hydrogen atom, [H] | 117.9

C=COCCC

C-O: vinyl radical, [CH]=C + CCC[O] | 101.1
C-O: C=C[O] + [CH2]CC | 66.4
C-C: [CH2]OC=C + ethyl radical, [CH2]C | 88.5
C-C: [CH2]COC=C + methyl radical, [CH3] | 90.6
C-H: [CH]=COCCC + hydrogen atom, [H] | 112.9
C-H: C=[C]OCCC + hydrogen atom, [H] | 109.6
C-H: C=CO[CH]CC + hydrogen atom, [H] | 97.2
C-H: C=COC[CH]C + hydrogen atom, [H] | 100.0
C-H: [CH2]CCOC=C + hydrogen atom, [H] | 101.7

O=C(OCF)OCCO

C-O: O=[C]OCCO + [O]CF | 97.3
C-O: [O]C(=O)OCCO + [CH2]F | 94.7
C-F: [CH2]OC(=O)OCCO + fluorine atom, [F] | 115.9
C-O: O=[C]OCF + [O]CCO | 102.6
C-O: [O]C(=O)OCF + [CH2]CO | 92.3
C-C: [CH2]OC(=O)OCF + [CH2]O | 88.2
C-O: [CH2]COC(=O)OCF + hydroxyl radical, [OH] | 95.7
C-H: O=C(O[CH]F)OCCO + hydrogen atom, [H] | 102.9
C-H: O=C(O[CH]CO)OCF + hydrogen atom, [H] | 100.0
C-H: O=C(OCF)OC[CH]O + hydrogen atom, [H] | 91.7
O-H: [O]CCOC(=O)OCF + hydrogen atom, [H] | 107.1

O=C1CC(C(=O)O)CO1

C-C: O=C1C[CH]CO1 + O=[C]O | 89.4
C-O: O=[C]C1COC(=O)C1 + hydroxyl radical, [OH] | 110.3
C-H: O=C1[CH]C(C(=O)O)CO1 + hydrogen atom, [H] | 96.4
C-H: O=C1C[C](C(=O)O)CO1 + hydrogen atom, [H] | 91.1
O-H: [O]C(=O)C1COC(=O)C1 + hydrogen atom, [H] | 110.9
C-H: O=C1CC(C(=O)O)[CH]O1 + hydrogen atom, [H] | 96.9

CCc1cnco1

C-C: methyl radical, [CH3] + [CH2]c1cnco1 | 76.0
C-C: ethyl radical, [CH2]C + [c]1cnco1 | 113.5
C-H: [CH2]Cc1cnco1 + hydrogen atom, [H] | 102.3
C-H: C[CH]c1cnco1 + hydrogen atom, [H] | 85.7
C-H: CCc1[c]nco1 + hydrogen atom, [H] | 119.1
C-H: CCc1cn[c]o1 + hydrogen atom, [H] | 118.5

C=CCNC(=O)NCO

C-C: vinyl radical, [CH]=C + [CH2]NC(=O)NCO | 94.2
C-N: allyl radical, [CH2]C=C + [NH]C(=O)NCO | 77.3
C-N: C=CC[NH] + O=[C]NCO | 96.9
C-N: C=CCN[C]=O + [NH]CO | 96.3
C-N: C=CCNC([NH])=O + [CH2]O | 94.0
C-O: [CH2]NC(=O)NCC=C + hydroxyl radical, [OH] | 95.0
C-H: [CH]=CCNC(=O)NCO + hydrogen atom, [H] | 111.4
C-H: C=[C]CNC(=O)NCO + hydrogen atom, [H] | 109.1
C-H: C=C[CH]NC(=O)NCO + hydrogen atom, [H] | 79.6
N-H: C=CC[N]C(=O)NCO + hydrogen atom, [H] | 103.8
N-H: C=CCNC(=O)[N]CO + hydrogen atom, [H] | 104.3
C-H: C=CCNC(=O)N[CH]O + hydrogen atom, [H] | 95.2
O-H: C=CCNC(=O)NC[O] + hydrogen atom, [H] | 108.4

CCNCC(C)C

C-C: methyl radical, [CH3] + [CH2]NCC(C)C | 81.9
C-N: ethyl radical, [CH2]C + CC(C)C[NH] | 81.7
C-N: CC[NH] + [CH2]C(C)C | 82.6
C-C: [CH2]NCC + isopropyl radical, C[CH]C | 80.2
C-C: C[CH]CNCC + methyl radical, [CH3] | 88.7
C-H: [CH2]CNCC(C)C + hydrogen atom, [H] | 101.6
C-H: C[CH]NCC(C)C + hydrogen atom, [H] | 91.3
N-H: CC[N]CC(C)C + hydrogen atom, [H] | 93.4
C-H: CCN[CH]C(C)C + hydrogen atom, [H] | 92.0
C-H: CCNC[C](C)C + hydrogen atom, [H] | 96.9
C-H: [CH2]C(C)CNCC + hydrogen atom, [H] | 101.7